Reaction enthalpies from bond strengths (computed, isolated molecules, 298.15 K, bond dissociation enthalpies in kJ/mol, from a machine-learned potential, ±1.9 kJ/mol)

CSCOCCN + hydrogen bromide, Br → NCBr + COCSC
Broken: C-C in CSCOCCN 338.4, Br-H in hydrogen bromide, Br 364.7
Formed: C-Br in NCBr 285.1, C-H in COCSC 405.5
ΔH = 703.1 - 690.6 = 12.5 kJ/mol

CSCOCN(C)C + hydrogen, [H][H] → CN(C)CO + dimethyl sulfide, CSC
Broken: O-C in CSCOCN(C)C 330.1, H-H in hydrogen, [H][H] 435.4
Formed: O-H in CN(C)CO 438.5, C-H in dimethyl sulfide, CSC 391.1
ΔH = 765.5 - 829.6 = -64.1 kJ/mol

CSCOCNC(C)=O + water, O → CC(=O)NCOO + dimethyl sulfide, CSC
Broken: O-C in CSCOCNC(C)=O 333.4, O-H in water, O 496.4
Formed: O-O in CC(=O)NCOO 190.4, C-H in dimethyl sulfide, CSC 391.1
ΔH = 829.8 - 581.5 = 248.3 kJ/mol

CSCOCSC + ammonia, N → CSCN + CSCO
Broken: C-O in CSCOCSC 329.8, N-H in ammonia, N 448.6
Formed: C-N in CSCN 332.5, O-H in CSCO 437.5
ΔH = 778.4 - 770.0 = 8.4 kJ/mol